**Calculated effects of one substituent (isolated molecules, 298.15 K, machine-learned potential, ±0.6 kcal/mol)**

**Bond dissociation enthalpy**

substituent,molecule,product,bond dissociation enthalpy (kcal/mol)
vinyl,C=CN1CCC(SC)CC1,C=CN1[CH]CC(SC)CC1 + [H],91.1
carbamoyl,CSC1CCN(C(N)=O)CC1,CSC1C[CH]N(C(N)=O)CC1 + [H],91.4
phenyl,CSC1CCN(c2ccccc2)CC1,CSC1C[CH]N(c2ccccc2)CC1 + [H],91.7
dimethylamino,CSC1CCN(N(C)C)CC1,CSC1C[CH]N(N(C)C)CC1 + [H],92.0
cyclopropyl,CSC1CCN(C2CC2)CC1,CSC1C[CH]N(C2CC2)CC1 + [H],92.4
amino,CSC1CCN(N)CC1,CSC1C[CH]N(N)CC1 + [H],92.7
carboxy,CSC1CCN(C(=O)O)CC1,CSC1C[CH]N(C(=O)O)CC1 + [H],93.6
formyl,CSC1CCN(C=O)CC1,CSC1C[CH]N(C=O)CC1 + [H],93.9

substituent,molecule,product,bond dissociation enthalpy (kcal/mol)
H,[SiH3]OCc1ccc(Cl)cc1,[SiH3] + [O]Cc1ccc(Cl)cc1,111.9
isopropenyl,C=C(C)[SiH2]OCc1ccc(Cl)cc1,C=C(C)[SiH2] + [O]Cc1ccc(Cl)cc1,114.7
phenyl,Clc1ccc(CO[SiH2]c2ccccc2)cc1,[O]Cc1ccc(Cl)cc1 + [SiH2]c1ccccc1,115.3
4-chlorophenyl,Clc1ccc(CO[SiH2]c2ccc(Cl)cc2)cc1,[O]Cc1ccc(Cl)cc1 + [SiH2]c1ccc(Cl)cc1,115.9
2-hydroxyethyl,OCC[SiH2]OCc1ccc(Cl)cc1,OCC[SiH2] + [O]Cc1ccc(Cl)cc1,116.7
dimethylamino,CN(C)[SiH2]OCc1ccc(Cl)cc1,CN(C)[SiH2] + [O]Cc1ccc(Cl)cc1,118.4
trifluoromethoxy,FC(F)(F)O[SiH2]OCc1ccc(Cl)cc1,FC(F)(F)O[SiH2] + [O]Cc1ccc(Cl)cc1,121.6

**Deprotonation enthalpy**

substituent,molecule,product,deprotonation enthalpy (kcal/mol)
nitro,CCc1cccc(C(=O)NC[N+](=O)[O-])c1,CCc1cccc(C(=O)N[CH-][N+](=O)[O-])c1,342.3
formyl,CCc1cccc(C(=O)NCC=O)c1,CCc1cccc(C(=O)N[CH-]C=O)c1,347.4
acetyl,CCc1cccc(C(=O)NCC(C)=O)c1,CCc1cccc(C(=O)N[CH-]C(C)=O)c1,350.0
carboxy,CCc1cccc(C(=O)NCC(=O)O)c1,CCc1cccc(C(=O)N[CH-]C(=O)O)c1,353.8
methoxycarbonyl,CCc1cccc(C(=O)NCC(=O)OC)c1,CCc1cccc(C(=O)N[CH-]C(=O)OC)c1,356.9
cyano,CCc1cccc(C(=O)NCC#N)c1,CCc1cccc(C(=O)N[CH-]C#N)c1,357.8
methylsulfonyl,CCc1cccc(C(=O)NCS(C)(=O)=O)c1,CCc1cccc(C(=O)N[CH-]S(C)(=O)=O)c1,359.3
carbamoyl,CCc1cccc(C(=O)NCC(N)=O)c1,CCc1cccc(C(=O)N[CH-]C(N)=O)c1,359.6